## Calculated geometry (isolated molecules, Å, at the energy minimum)

32
C8H17N3O4
H -0.973 1.592 1.030
H 1.142 -2.511 0.594
H -1.099 -2.134 1.735
H 4.413 0.072 1.686
C 0.326 -1.975 0.114
N -2.532 0.189 1.320
H -2.493 0.358 -1.879
C -1.600 2.164 -2.197
H -2.992 -0.491 3.030
C 3.176 -0.463 0.046
H -3.253 0.640 0.766
N -2.066 1.087 -1.322
H -0.834 1.840 -2.903
H 1.564 0.821 0.254
H -2.284 -1.245 -0.229
O -0.403 1.465 0.259
H -0.210 -2.683 -0.521
C 4.095 0.510 0.742
H -2.455 2.548 -2.747
N 1.888 -0.069 -0.083
H 4.979 0.650 0.126
H 1.452 -1.369 -1.611
O -3.252 -0.740 2.141
H 3.627 1.473 0.934
C 0.928 -0.903 -0.780
O 3.567 -1.547 -0.361
C -0.625 -1.364 1.130
O -0.076 -0.091 -1.371
C -1.042 0.479 -0.521
H -0.083 -0.698 1.805
C -1.688 -0.568 0.396
H -1.196 2.965 -1.586

Structure: CN[C@]1(O)O[C@@H](NC(C)=O)CC[C@H]1NO

32
C8H17N3O4
C -0.545 -1.706 -0.269
C -3.223 -0.138 3.011
H 0.240 2.320 0.754
H 2.112 -1.085 -3.700
C 0.569 0.148 -1.509
H -1.469 -2.251 -0.083
H -0.912 -1.174 -2.332
H 3.367 2.929 -0.959
H -3.096 0.926 2.824
O 0.994 -0.175 0.854
H -3.326 -0.314 4.078
C -0.124 -1.038 1.032
O 1.416 -1.349 -3.095
H 0.202 -1.787 1.747
H 0.433 0.937 -2.248
H 2.608 1.837 -2.133
N 2.151 1.503 -0.068
O -1.931 -2.141 2.798
N -1.217 -0.323 1.660
C 2.460 2.377 -1.194
H -4.137 -0.478 2.526
H 1.654 3.096 -1.322
H 0.208 -2.448 -0.542
H 1.891 -1.350 -1.210
C 0.900 0.804 -0.162
H 2.887 0.826 0.075
H -1.411 0.608 1.336
N 1.751 -0.620 -1.902
H -1.540 -0.013 -1.169
C -0.706 -0.683 -1.383
O -0.133 1.729 0.089
C -2.073 -0.967 2.495

Structure: CN[C@]1(O)O[C@@H](NC(C)=O)CC[C@@H]1NO

44
C17H21N3O3
H 2.324 -5.565 3.717
H 2.260 0.314 1.476
N 0.789 -4.238 3.938
C 0.852 -0.468 -1.882
N 2.517 -4.078 2.291
C 1.266 2.823 -2.827
C -0.980 -0.779 2.481
H -0.690 -1.409 -0.673
H 0.136 0.493 0.616
H 1.945 3.122 -3.626
H 0.366 4.740 -2.736
C -1.837 2.164 -1.930
H -1.478 0.104 2.104
C 0.031 3.704 -2.833
H 1.932 -0.348 -1.845
C 1.875 -4.656 3.339
H -0.371 3.251 -0.778
H -2.559 2.429 -2.711
C 0.166 -1.219 1.861
H 0.603 -1.049 -2.780
O -2.611 1.030 0.062
H -2.442 -1.093 4.036
C -0.951 -2.611 4.059
C 0.671 -0.460 0.654
H -3.249 2.877 -0.383
O 2.075 -0.213 0.696
H -0.471 3.619 -3.800
C 0.382 -1.209 -0.640
H 0.881 -2.179 -0.620
N 0.295 0.880 -1.969
H 2.495 -2.492 1.002
C 1.981 -2.975 1.820
C 0.228 -3.096 3.447
C -2.635 2.000 -0.659
H -1.357 -3.163 4.894
C -1.119 0.871 -2.328
H -1.596 0.047 -1.800
O 0.985 1.464 -3.095
H 1.788 2.906 -1.869
H -1.212 0.690 -3.402
C 0.795 -2.404 2.352
H -1.597 4.253 -1.538
C -0.941 3.394 -1.699
C -1.539 -1.473 3.578

Structure: O=C[C@H]1CCCON(CC[C@H](O)c2cccc3ncncc23)C1

16
C5H7N3O
C 0.726 0.024 0.907
H 0.645 -1.589 -1.995
H -1.885 -1.066 0.399
N -0.083 1.176 0.515
H 0.536 -0.239 1.948
N 0.495 3.501 1.216
N 1.012 -0.963 -1.291
C -1.212 0.839 -0.239
C -1.197 -0.671 -0.350
H 1.980 -1.215 -1.141
C 0.207 2.430 0.879
O -2.016 1.621 -0.661
H -1.543 -0.979 -1.333
C 0.245 -1.068 -0.057
H 0.307 -2.045 0.427
H 1.783 0.245 0.776

Structure: N#CN1C[C@H](N)CC1=O

27
C9H12N2O2S2
C -1.755 -0.899 -2.354
H -1.798 -1.240 0.598
C 0.771 2.389 0.795
H 2.276 0.816 2.216
H 1.671 2.865 1.159
C -0.270 3.141 0.273
C -0.754 -1.066 0.339
H -2.256 3.017 -0.549
H -1.657 -1.386 -3.322
S -0.560 -1.705 -1.342
H 0.958 -2.396 0.559
N 2.693 -0.251 0.494
O 0.751 -1.311 -1.793
C 0.178 -1.962 1.182
C 1.755 0.191 1.491
C 0.656 1.005 0.860
C -1.407 2.472 -0.157
H -1.532 0.159 -2.417
C -0.515 0.424 0.369
H -2.743 -1.066 -1.936
H 3.367 -0.897 0.881
N -1.535 1.146 -0.113
H -0.212 4.217 0.214
H 2.234 -0.679 -0.303
H -0.391 -2.786 1.602
O -0.896 -3.099 -1.291
S 0.971 -1.100 2.543

Structure: CS(=O)(=O)[C@H]1CS[C@@H](N)c2cccnc21

36
C10H15BrF3N5O2
H -1.596 1.026 1.858
F 3.579 0.905 0.895
C -1.814 1.443 0.870
H -3.273 -0.902 -0.975
C 3.525 1.171 -0.410
H -0.440 -0.952 0.781
C 1.918 -0.624 -0.720
N 2.338 -1.478 0.403
H -2.715 -1.347 0.625
F 4.745 1.438 -0.837
N -0.470 -0.486 -0.119
O 3.059 0.138 -1.143
H -4.372 2.739 -0.537
H -1.670 0.819 -1.175
Br 4.674 -2.704 -0.703
C -3.287 1.794 0.782
H 2.426 -2.030 -2.260
N 1.661 -1.482 1.571
H 1.040 0.845 0.601
C -1.664 0.344 -0.192
H -4.894 0.522 0.060
N 3.342 -2.859 1.750
C 3.370 -2.335 0.549
N 2.260 -2.309 2.355
H -3.644 2.352 1.651
C -3.976 0.431 0.640
H -1.179 2.312 0.707
H 0.753 -2.147 -1.647
F 2.789 2.274 -0.557
H 1.217 -0.820 -2.718
H 0.613 0.977 -1.106
C 0.754 0.273 -0.285
O -3.436 2.584 -0.397
C -2.937 -0.497 -0.023
C 1.559 -1.474 -1.919
H -4.254 0.060 1.627

Structure: C[C@](CN[C@H]1CC[C@H](O)C1)(OC(F)(F)F)n1nnnc1Br